Calculated geometry (gas phase, Å, at the energy minimum):

17
C3H9BO4
H 1.309 0.627 -1.747
H -1.461 1.005 0.308
H -0.908 -0.132 -1.708
H -1.646 -2.695 0.904
H 0.341 1.894 1.825
H 1.303 -2.223 -0.621
H -0.045 2.891 -0.258
H 0.204 0.142 1.905
O -0.110 2.112 -0.813
O 1.136 -0.251 -1.393
C -0.198 -0.227 -0.877
C 0.471 0.974 1.253
H 1.519 0.880 0.973
B -0.432 -1.606 -0.137
O -1.613 -1.824 0.503
C -0.407 0.985 0.018
O 0.539 -2.552 -0.136

Structure: C[C@@H](O)[C@@H](O)B(O)O

17
C3H9BO4
H -1.532 0.419 2.808
O -2.574 0.810 0.668
H 1.960 -1.163 0.530
H -0.793 -0.212 -2.247
B -1.397 0.180 0.897
H 1.642 -0.955 -1.806
C -0.570 -0.387 -0.336
H -2.747 0.808 -0.280
O 1.266 -0.072 -1.859
O -0.927 0.040 2.166
H 2.751 0.404 0.302
C 1.801 -0.083 0.511
H 0.654 1.358 -0.604
O -1.388 -0.178 -1.490
H 1.453 0.217 1.497
H -0.389 -1.464 -0.204
C 0.789 0.277 -0.554

Structure: C[C@@H](O)[C@H](O)B(O)O